# Bond dissociation enthalpy by substituent, computed (gas phase, 298.15 K, machine-learned potential, ±0.5 kcal/mol)

substituent: molecule; product; bond dissociation enthalpy (kcal/mol)
tert-butyl: CN(C)CNC(=O)c1cccc(C(C)(C)C)c1; CN(C)CNC(=O)c1c[c]cc(C(C)(C)C)c1 + [H]; 112.5
ethyl: CCc1cccc(C(=O)NCN(C)C)c1; CCc1c[c]cc(C(=O)NCN(C)C)c1 + [H]; 112.7
H: CN(C)CNC(=O)c1ccccc1; CN(C)CNC(=O)c1c[c]ccc1 + [H]; 112.8
formyl: CN(C)CNC(=O)c1cccc(C=O)c1; CN(C)CNC(=O)c1c[c]cc(C=O)c1 + [H]; 113.1
fluoro: CN(C)CNC(=O)c1cccc(F)c1; CN(C)CNC(=O)c1c[c]cc(F)c1 + [H]; 113.1
carboxy: CN(C)CNC(=O)c1cccc(C(=O)O)c1; CN(C)CNC(=O)c1c[c]cc(C(=O)O)c1 + [H]; 113.2
methylsulfonyl: CN(C)CNC(=O)c1cccc(S(C)(=O)=O)c1; CN(C)CNC(=O)c1c[c]cc(S(C)(=O)=O)c1 + [H]; 113.3
nitro: CN(C)CNC(=O)c1cccc([N+](=O)[O-])c1; CN(C)CNC(=O)c1c[c]cc([N+](=O)[O-])c1 + [H]; 113.6

H: C1=CC1C1CC1; [C]1=CC1C1CC1 + [H]; 106.6
cyano: N#CC1=CC1C1CC1; N#CC1=[C]C1C1CC1 + [H]; 107.7
methylsulfonyl: CS(=O)(=O)C1=CC1C1CC1; CS(=O)(=O)C1=[C]C1C1CC1 + [H]; 108.5
trifluoromethyl: FC(F)(F)C1=CC1C1CC1; FC(F)(F)C1=[C]C1C1CC1 + [H]; 109.3
amino: NC1=CC1C1CC1; NC1=[C]C1C1CC1 + [H]; 109.3
hydroxy: OC1=CC1C1CC1; OC1=[C]C1C1CC1 + [H]; 110.2

hydroxy: O=C(O)CCCCCO; O=C(O)[CH]CCCCO + [H]; 92.2
isopropyl: CC(C)CCCCCC(=O)O; CC(C)CCCC[CH]C(=O)O + [H]; 93.9
dimethylamino: CN(C)CCCCCC(=O)O; CN(C)CCCC[CH]C(=O)O + [H]; 93.9
ethynyl: C#CCCCCCC(=O)O; C#CCCCC[CH]C(=O)O + [H]; 93.9
amino: NCCCCCC(=O)O; NCCCC[CH]C(=O)O + [H]; 94.0
trifluoromethyl: O=C(O)CCCCCC(F)(F)F; O=C(O)[CH]CCCCC(F)(F)F + [H]; 94.3
H: CCCCCC(=O)O; CCCC[CH]C(=O)O + [H]; 94.4
hydroxymethyl: O=C(O)CCCCCCO; O=C(O)[CH]CCCCCO + [H]; 95.0